## Calculated geometry (gas phase, Å, at the energy minimum)

### CS(=O)(=O)c1cccc(C(=O)[C@@H](Cl)c2conn2)c1, C11H9ClN2O4S

Rotational constants (GHz): 0.654, 0.158, 0.141

28
CS(=O)(=O)c1cccc(C(=O)[C@@H](Cl)c2conn2)c1 C11H9ClN2O4S
C -1.871 -3.389 1.509
S -1.617 -1.882 2.394
O -0.285 -1.903 2.920
O -2.747 -1.679 3.251
C -1.672 -0.649 1.128
C -2.886 -0.064 0.789
C -2.914 0.904 -0.211
C -1.741 1.274 -0.851
C -0.521 0.692 -0.496
C 0.703 1.164 -1.202
O 0.639 1.964 -2.109
C 2.053 0.604 -0.760
Cl 2.151 -1.049 -1.479
C 3.213 1.428 -1.161
C 3.453 2.257 -2.207
O 4.684 2.744 -2.092
N 5.230 2.174 -0.898
N 4.361 1.427 -0.395
C -0.487 -0.279 0.504
H -2.850 -3.365 1.039
H -1.079 -3.508 0.775
H -1.824 -4.181 2.254
H -3.783 -0.352 1.319
H -3.849 1.372 -0.481
H -1.745 2.026 -1.627
H 2.090 0.455 0.316
H 2.862 2.572 -3.044
H 0.431 -0.756 0.814

### CN(/C=C/C(=O)O)CC#N, C6H8N2O2

Rotational constants (GHz): 2.659, 0.603, 0.563

18
CN(/C=C/C(=O)O)CC#N C6H8N2O2
C 1.076 -0.056 1.552
N 0.077 0.676 0.801
C -0.611 0.029 -0.186
C -0.586 -1.291 -0.450
C -1.467 -1.790 -1.502
O -2.247 -1.138 -2.158
O -1.316 -3.122 -1.688
C 0.312 2.089 0.635
C 1.533 2.374 -0.147
N 2.507 2.550 -0.744
H 1.436 0.570 2.365
H 0.624 -0.949 1.976
H 1.924 -0.347 0.925
H -1.264 0.654 -0.783
H 0.050 -1.995 0.061
H -1.924 -3.357 -2.399
H 0.416 2.562 1.611
H -0.540 2.541 0.131

### CN(/C=C\C(=O)O)CC#N, C6H8N2O2

Rotational constants (GHz): 2.033, 0.874, 0.724

18
CN(/C=C\C(=O)O)CC#N C6H8N2O2
C 2.160 -1.000 -0.307
N 0.956 -0.181 -0.298
C 0.563 0.331 0.901
C -0.535 1.009 1.322
C -1.666 1.542 0.580
O -1.815 1.626 -0.623
O -2.601 2.029 1.426
C 0.010 -0.522 -1.340
C -0.634 -1.822 -1.074
N -1.108 -2.851 -0.841
H 2.860 -0.628 0.433
H 2.628 -0.933 -1.287
H 1.935 -2.049 -0.096
H 1.305 0.161 1.671
H -0.551 1.238 2.376
H -3.297 2.393 0.866
H -0.752 0.249 -1.421
H 0.542 -0.592 -2.287